Geometry and vibrations of CC(=O)NC[C@H]1CC[C@@](Cl)(S(N)(=O)=O)[C@H](N)C1, C9H18ClN3O3S (computed, gas phase, Å, at the energy minimum)

Harmonic vibrations (cm^-1): 38, 48, 53, 65, 85, 91, 132, 166, 178, 189, 218, 250, 272, 282, 304, 317, 321, 328, 373, 387, 405, 420, 441, 446, 468, 504, 524, 553, 568, 597, 616, 634, 684, 762, 799, 822, 845, 878, 897, 906, 935, 973, 978, 994, 1010, 1043, 1059, 1074, 1099, 1118, 1131, 1138, 1150, 1167, 1191, 1207, 1220, 1253, 1278, 1290, 1312, 1334, 1344, 1368, 1379, 1389, 1398, 1406, 1418, 1422, 1435, 1478, 1480, 1484, 1496, 1498, 1505, 1559, 1615, 1647, 1748, 3017, 3028, 3045, 3052, 3056, 3061, 3063, 3083, 3102, 3115, 3123, 3134, 3158, 3438, 3488, 3580, 3604, 3660
Zero-point energy: 182.5 kcal/mol
Entropy at 298.15 K (vibrations below 60 cm^-1 counted as 60): 571.0 J/(mol K)
Rotational constants (GHz): 0.685, 0.242, 0.218

35
CC(=O)NC[C@H]1CC[C@@](Cl)(S(N)(=O)=O)[C@H](N)C1 C9H18ClN3O3S
H -0.98 -0.45 -0.97
H 1.35 -0.51 2.29
C -1.06 0.20 1.08
H 1.57 -0.72 -0.74
H 3.42 -1.64 0.23
N -0.47 2.92 -0.19
C 0.50 1.85 -0.08
H 2.59 -2.37 1.42
C 1.42 -0.04 1.31
S 0.04 -3.04 -1.21
H -2.17 4.62 -2.01
N 1.05 -4.26 -0.88
C -1.54 2.85 -1.03
H -2.23 4.77 -0.25
H 1.49 2.28 -0.03
C -2.40 4.09 -1.09
C 1.44 -1.15 0.26
C -1.06 -0.89 0.02
O 0.59 -2.29 -2.30
H 0.43 1.28 -1.01
H -3.44 3.79 -1.12
H -0.33 3.76 0.34
H -1.88 0.89 0.87
H -1.26 -0.24 2.06
O -1.78 1.87 -1.71
H 0.64 -4.89 -0.21
H 1.94 -3.89 -0.58
Cl -0.15 -2.83 1.70
H 2.38 0.48 1.27
H 0.26 1.61 2.01
H -2.00 -1.45 0.04
C 0.09 -1.87 0.20
C 0.27 0.95 1.14
O -1.28 -3.58 -1.27
N 2.55 -2.09 0.45